Tautomeric equilibria, calculated (isolated molecules, 298.15 K, machine-learned potential, ±1.5 kJ/mol)

tautomer A,tautomer B,ΔH (A to B) (kJ/mol),ΔG (A to B) (kJ/mol)
CCNC(=S)NCF,CCN=C(S)NCF,54,51
CCNC(=S)NCF,CCNC(S)=NCF,48,48
CN(C)NC(=S)NCF,CN(C)N=C(S)NCF,37,38
CN(C)NC(=S)NCF,CN(C)NC(S)=NCF,60,59
CN(C)NC(=S)NN,CN(C)N=C(S)NN,40,42
CN(C)NC(=S)NN,CN(C)NC(S)=NN,46,48